# Conformers (computed, isolated molecules, atoms numbered as in the SMILES, hydrogens last, machine-learned potential, ±0.1 kcal/mol)

## C=C[C@@H](OC)OC(=O)Cc1ccc(F)cc1

conformer	shape	ΔE (kcal/mol)
1	C1-C2-C3-O4 6°; C2-C3-O4-C5 -170°; C2-C3-O6-C7 93°; C3-O6-C7-O8 -8°; O6-C7-C9-C10 -68°	0.00
2	C1-C2-C3-O4 -136°; C2-C3-O4-C5 -169°; C2-C3-O6-C7 131°; C3-O6-C7-O8 3°; O6-C7-C9-C10 71°	0.06
3	C1-C2-C3-O4 139°; C2-C3-O4-C5 -171°; C2-C3-O6-C7 87°; C3-O6-C7-O8 6°; O6-C7-C9-C10 82°	0.23
4	C1-C2-C3-O4 10°; C2-C3-O4-C5 -170°; C2-C3-O6-C7 135°; C3-O6-C7-O8 3°; O6-C7-C9-C10 79°	0.27
5	C1-C2-C3-O4 127°; C2-C3-O4-C5 -172°; C2-C3-O6-C7 135°; C3-O6-C7-O8 1°; O6-C7-C9-C10 -175°	0.97

## C=C[C@@H](OC)OC(=O)Cc1ccc(N)cc1

conformer	shape	ΔE (kcal/mol)
1	C1-C2-C3-O4 10°; C2-C3-O4-C5 -170°; C2-C3-O6-C7 134°; C3-O6-C7-O8 4°; O6-C7-C9-C10 78°	0.00
2	C1-C2-C3-O4 137°; C2-C3-O4-C5 -172°; C2-C3-O6-C7 88°; C3-O6-C7-O8 5°; O6-C7-C9-C10 83°	0.05
3	C1-C2-C3-O4 138°; C2-C3-O4-C5 -171°; C2-C3-O6-C7 87°; C3-O6-C7-O8 6°; O6-C7-C9-C10 83°	0.08
4	C1-C2-C3-O4 140°; C2-C3-O4-C5 -171°; C2-C3-O6-C7 88°; C3-O6-C7-O8 6°; O6-C7-C9-C10 85°	0.11

## C=C[C@@H](S)OC(=O)CB(O)O

conformer	shape	ΔE (kcal/mol)
1	C1-C2-C3-S4 116°; C2-C3-S4-H16 -168°; C2-C3-O5-C6 165°; C3-O5-C6-O7 -6°; O5-C6-C8-B9 -75°	0.00
2	C1-C2-C3-S4 115°; C2-C3-S4-H16 -172°; C2-C3-O5-C6 163°; C3-O5-C6-O7 3°; O5-C6-C8-B9 85°	3.19
3	C1-C2-C3-S4 114°; C2-C3-S4-H16 -171°; C2-C3-O5-C6 163°; C3-O5-C6-O7 2°; O5-C6-C8-B9 82°	5.33
4	C1-C2-C3-S4 112°; C2-C3-S4-H16 42°; C2-C3-O5-C6 157°; C3-O5-C6-O7 -2°; O5-C6-C8-B9 -89°	6.66

## C=C[C@@H](S)OC(=O)CCCO

conformer	shape	ΔE (kcal/mol)
1	C1-C2-C3-S4 117°; C2-C3-S4-H16 -171°; C2-C3-O5-C6 164°; C3-O5-C6-O7 1°; O5-C6-C8-C9 161°; hydrogen bond O11-H···O7 2.27 Å	0.00
2	C1-C2-C3-S4 -118°; C2-C3-S4-H16 -162°; C2-C3-O5-C6 162°; C3-O5-C6-O7 1°; O5-C6-C8-C9 91°; hydrogen bond O11-H···O7 2.06 Å	0.16
3	C1-C2-C3-S4 22°; C2-C3-S4-H16 -162°; C2-C3-O5-C6 160°; C3-O5-C6-O7 -1°; O5-C6-C8-C9 -173°	1.01
4	C1-C2-C3-S4 -117°; C2-C3-S4-H16 -162°; C2-C3-O5-C6 164°; C3-O5-C6-O7 -3°; O5-C6-C8-C9 -86°	1.10
5	C1-C2-C3-S4 -119°; C2-C3-S4-H16 48°; C2-C3-O5-C6 91°; C3-O5-C6-O7 4°; O5-C6-C8-C9 143°	1.41

## C=C[C@@H](S)OC(=O)COC

conformer	shape	ΔE (kcal/mol)
1	C1-C2-C3-S4 116°; C2-C3-S4-H15 -169°; C2-C3-O5-C6 164°; C3-O5-C6-O7 -1°; O5-C6-C8-O9 175°	0.00
2	C1-C2-C3-S4 21°; C2-C3-S4-H15 -163°; C2-C3-O5-C6 160°; C3-O5-C6-O7 -2°; O5-C6-C8-O9 178°	0.39
3	C1-C2-C3-S4 116°; C2-C3-S4-H15 -170°; C2-C3-O5-C6 164°; C3-O5-C6-O7 0°; O5-C6-C8-O9 18°	0.82
4	C1-C2-C3-S4 -116°; C2-C3-S4-H15 49°; C2-C3-O5-C6 95°; C3-O5-C6-O7 1°; O5-C6-C8-O9 179°	0.98
5	C1-C2-C3-S4 115°; C2-C3-S4-H15 -170°; C2-C3-O5-C6 164°; C3-O5-C6-O7 -1°; O5-C6-C8-O9 175°	1.50

## C=C[C@@H](S)OC(=O)CP(C)C

conformer	shape	ΔE (kcal/mol)
1	C1-C2-C3-S4 -120°; C2-C3-S4-H16 -162°; C2-C3-O5-C6 162°; C3-O5-C6-O7 0°; O5-C6-C8-P9 92°	0.00
2	C1-C2-C3-S4 -121°; C2-C3-S4-H16 -163°; C2-C3-O5-C6 161°; C3-O5-C6-O7 0°; O5-C6-C8-P9 87°	0.01
3	C1-C2-C3-S4 124°; C2-C3-S4-H16 50°; C2-C3-O5-C6 91°; C3-O5-C6-O7 2°; O5-C6-C8-P9 98°	0.69
4	C1-C2-C3-S4 122°; C2-C3-S4-H16 52°; C2-C3-O5-C6 96°; C3-O5-C6-O7 1°; O5-C6-C8-P9 -95°	0.85
5	C1-C2-C3-S4 -122°; C2-C3-S4-H16 -163°; C2-C3-O5-C6 162°; C3-O5-C6-O7 -1°; O5-C6-C8-P9 9°	1.27